# Enthalpies of isomers, computed (isolated molecules, 298.15 K)

## C10H14NP (±2 kJ/mol)

isomer,relative enthalpy (kJ/mol)
C=CCc1ncccc1P(C)C,0.0
C=CCC[P@@H]c1ccc(N)cc1,6.0

## C9H9NO2 (±0.9 kJ/mol)

isomer,relative enthalpy (kJ/mol)
CC#C[C@@H]1C(=O)OC[C@@H]1CC#N,0.0
CC#C[C@@H]1C(=O)OC[C@H]1CC#N,0.8

## C5H7BO3 (±0.8 kJ/mol)

isomer,relative enthalpy (kJ/mol)
O=C/C=C/C=C/B(O)O,0.0
O=C/C=C\C=C/B(O)O,17.9
O=C/C=C/C=C\B(O)O,4.5
O=C/C=C\C=C\B(O)O,10.8

## C3H4FNO3 (±0.8 kJ/mol)

isomer,relative enthalpy (kJ/mol)
O=[N+]([O-])/C=C(/O)CF,24.5
O=[N+]([O-])/C=C(\O)CF,0.0

## C7H12O3 (±0.8 kJ/mol)

isomer,relative enthalpy (kJ/mol)
CO[C@@H]1CCC(=O)[C@H](O)C1,4.8
CO[C@@H]1CCC(=O)[C@@H](O)C1,0.0

## C7H8N6O3S (±1.1 kJ/mol)

isomer,relative enthalpy (kJ/mol)
O/N=C/Cn1ncnc1Sc1ncc(NO)o1,4.8
O/N=C\Cn1ncnc1Sc1ncc(NO)o1,0.0

## C14H18N6O2S (±4 kJ/mol)

isomer,relative enthalpy (kJ/mol)
N#Cc1ncc(C(=O)N[C@@H]2CNC[C@H]3CS[C@@H](CO)C[C@@H]32)nn1,12.7
CO[C@@H]1Cc2nccnc2[C@H]1N(C)c1c(NN)csc1/C=N\O,255.9
Cc1cccc(C(=O)O[C@@H]2CNCN[C@@H]2CSc2nn[nH]n2)c1,0.0
C(=N\c1cnc(CN[C@@]23CCC[C@@H]2CCO3)s1)/Oc1cnn[nH]1,105.1

## C3H3FN2O3 (±0.8 kJ/mol)

isomer,relative enthalpy (kJ/mol)
O=C1N[C@@H]([N+](=O)[O-])[C@@H]1F,0.0
O=C1N[C@@H]([N+](=O)[O-])[C@H]1F,1.9